Electron affinities of radicals (computed, gas phase, 298.15 K, ±0.02 eV)

radical: anion | electron affinity (eV)
[O]CC#CCc1ccccc1: [O-]CC#CCc1ccccc1 | 2.038